Computed isomers (isolated molecules, 298.15 K)

C7H13O3P (±0.9 kJ/mol)

isomer	enthalpy above the lowest of these (kJ/mol)
CP(C)(=O)[C@H]1C[C@@H](C=O)CO1	1
CP(C)(=O)[C@H]1C[C@H](C=O)CO1	0

C10H19N (±0.9 kJ/mol)

isomer	enthalpy above the lowest of these (kJ/mol)
C1CC[C@H]2CCC[C@H]2CNC1	10
C1CC[C@H]2CCC[C@@H]2CNC1	0

C7H12F3NO2Si (±3 kJ/mol)

isomer	enthalpy above the lowest of these (kJ/mol)
C[Si](C)(C)C[C@](O)(C#N)OC(F)(F)F	27
C[Si](C)(C)/C=N/C(=O)COC(F)(F)F	64
C[Si](C)(C)CC(=O)/N=C/OC(F)(F)F	0

C10H4N2O (±2 kJ/mol)

isomer	enthalpy above the lowest of these (kJ/mol)
N#Cc1ccc2cc(C#N)oc2c1	0
C#Cc1ccc2nc(C#N)oc2c1	136

C7H12BrOP (±1.9 kJ/mol)

isomer	enthalpy above the lowest of these (kJ/mol)
C=CO[C@H](/C=C\Br)P(C)C	18
C=C[C@H](Br)O/C=C/P(C)C	0
C=CO[C@H](Br)/C=C\P(C)C	4

C6H7NO (±0.8 kJ/mol)

isomer	enthalpy above the lowest of these (kJ/mol)
C/C(C=O)=C/CC#N	10
C/C(C=O)=C\CC#N	0

C6H6O3S (±0.8 kJ/mol)

isomer	enthalpy above the lowest of these (kJ/mol)
C=C/C=C(\S)C(=O)C(=O)O	0
C=C/C=C(/S)C(=O)C(=O)O	15

C9H13N3O4 (±1.1 kJ/mol)

isomer	enthalpy above the lowest of these (kJ/mol)
CN[C@H]1CO[C@@H](Oc2cnon2)[C@H]1C(C)=O	12
CN[C@H]1CO[C@@H](Oc2cnon2)[C@@H]1C(C)=O	3
CN[C@H]1CO[C@H](Oc2cnon2)[C@H]1C(C)=O	0
CN[C@H]1CO[C@H](Oc2cnon2)[C@@H]1C(C)=O	6